Electron affinities of radicals (computed, isolated molecules, 298.15 K, machine-learned potential, ±0.6 kcal/mol):

radical: anion, electron affinity (kcal/mol)
- CC(C)[C](NC(=O)c1ccccc1)C(N)=O: CC(C)[C-](NC(=O)c1ccccc1)C(N)=O, 39.7
- CC(C)C([N]C(=O)c1ccccc1)C(N)=O: CC(C)C([N-]C(=O)c1ccccc1)C(N)=O, 80.1
- CC(C)C(NC(=O)c1ccccc1)C([NH])=O: CC(C)C(NC(=O)c1ccccc1)C([NH-])=O, 79.2